Computed reaction enthalpies from bond strengths (isolated molecules, 298.15 K, bond dissociation enthalpies in kcal/mol, machine-learned potential, ±0.4 kcal/mol)

C=CCC=NC + hydrogen bromide, Br → C=CCC=NCBr + hydrogen, [H][H]: ΔH 14.1 kcal/mol
  broken: C-H in C=CCC=NC 89.1, Br-H in hydrogen bromide, Br 87.2
  formed: C-Br in C=CCC=NCBr 58.1, H-H in hydrogen, [H][H] 104.1